Calculated enthalpies of homolysis (isolated molecules, 298.15 K, machine-learned potential, ±0.5 kcal/mol)

CSc1[nH]nnc1C(N)(OCC(O)C=O)n1nc(C(N)=O)nc1Cl:

| bond | radicals formed | enthalpy of homolysis (kcal/mol) |
| --- | --- | --- |
| C-S | [CH3] (methyl radical) + NC(=O)c1nc(Cl)n(C(N)(OCC(O)C=O)c2nn[nH]c2[S])n1 | 68.2 |
| C-S | C[S] + NC(=O)c1nc(Cl)n(C(N)(OCC(O)C=O)c2[c][nH]nn2)n1 | 97.1 |
| C-C | CSc1[c]nn[nH]1 + N[C](OCC(O)C=O)n1nc(C(N)=O)nc1Cl | 108.4 |
| C-N | CSc1[nH]nnc1[C](OCC(O)C=O)n1nc(C(N)=O)nc1Cl + [NH2] (amino radical) | 81.4 |
| C-O | CSc1[nH]nnc1[C](N)n1nc(C(N)=O)nc1Cl + [O]CC(O)C=O | 74.6 |
| C-O | CSc1[nH]nnc1C(N)([O])n1nc(C(N)=O)nc1Cl + [CH2]C(O)C=O | 87.5 |
| C-C | [CH2]OC(N)(c1nn[nH]c1SC)n1nc(C(N)=O)nc1Cl + O=C[CH]O | 70.0 |
| C-O | CSc1[nH]nnc1C(N)(OC[CH]C=O)n1nc(C(N)=O)nc1Cl + [OH] (hydroxyl radical) | 91.3 |
| C-C | CSc1[nH]nnc1C(N)(OC[CH]O)n1nc(C(N)=O)nc1Cl + [CH]=O (formyl radical) | 80.2 |
| C-N | CSc1[nH]nnc1[C](N)OCC(O)C=O + NC(=O)C1=N[N]C(Cl)=N1 | 82.5 |
| C-C | CSc1[nH]nnc1C(N)(OCC(O)C=O)n1n[c]nc1Cl + N[C]=O | 107.0 |
| C-N | CSc1[nH]nnc1C(N)(OCC(O)C=O)n1nc([C]=O)nc1Cl + [NH2] (amino radical) | 103.7 |
| C-Cl | CSc1[nH]nnc1C(N)(OCC(O)C=O)n1[c]nc(C(N)=O)n1 + [Cl] (chlorine atom) | 97.5 |
| C-H | [CH2]Sc1[nH]nnc1C(N)(OCC(O)C=O)n1nc(C(N)=O)nc1Cl + [H] (hydrogen atom) | 97.5 |
| N-H | CSC1=C(C(N)(OCC(O)C=O)n2nc(C(N)=O)nc2Cl)N=N[N]1 + [H] (hydrogen atom) | 97.9 |
| N-H | CSc1[nH]nnc1C([NH])(OCC(O)C=O)n1nc(C(N)=O)nc1Cl + [H] (hydrogen atom) | 104.1 |
| C-H | CSc1[nH]nnc1C(N)(O[CH]C(O)C=O)n1nc(C(N)=O)nc1Cl + [H] (hydrogen atom) | 98.3 |
| C-H | CSc1[nH]nnc1C(N)(OC[C](O)C=O)n1nc(C(N)=O)nc1Cl + [H] (hydrogen atom) | 80.0 |
| O-H | CSc1[nH]nnc1C(N)(OCC([O])C=O)n1nc(C(N)=O)nc1Cl + [H] (hydrogen atom) | 108.6 |
| C-H | CSc1[nH]nnc1C(N)(OCC(O)[C]=O)n1nc(C(N)=O)nc1Cl + [H] (hydrogen atom) | 90.6 |
| N-H | CSc1[nH]nnc1C(N)(OCC(O)C=O)n1nc(C([NH])=O)nc1Cl + [H] (hydrogen atom) | 115.8 |

CN(CCl)C(=O)CN:

| bond | radicals formed | enthalpy of homolysis (kcal/mol) |
| --- | --- | --- |
| C-N | [CH3] (methyl radical) + NCC(=O)[N]CCl | 93.0 |
| C-N | C[N]C(=O)CN + [CH2]Cl | 89.7 |
| C-Cl | [CH2]N(C)C(=O)CN + [Cl] (chlorine atom) | 78.0 |
| C-N | C[N]CCl + NC[C]=O | 91.6 |
| C-C | CN([C]=O)CCl + [CH2]N | 80.1 |
| C-N | [CH2]C(=O)N(C)CCl + [NH2] (amino radical) | 83.0 |
| C-H | [CH2]N(CCl)C(=O)CN + [H] (hydrogen atom) | 95.0 |
| C-H | CN([CH]Cl)C(=O)CN + [H] (hydrogen atom) | 95.7 |
| C-H | CN(CCl)C(=O)[CH]N + [H] (hydrogen atom) | 80.4 |
| N-H | CN(CCl)C(=O)C[NH] + [H] (hydrogen atom) | 100.4 |

CC(N)CCBr:

| bond | radicals formed | enthalpy of homolysis (kcal/mol) |
| --- | --- | --- |
| C-C | [CH3] (methyl radical) + N[CH]CCBr | 83.0 |
| C-N | C[CH]CCBr + [NH2] (amino radical) | 86.7 |
| C-C | C[CH]N + [CH2]CBr | 81.1 |
| C-C | [CH2]C(C)N + [CH2]Br | 90.9 |
| C-Br | [CH2]CC(C)N + [Br] (bromine atom) | 71.3 |
| C-H | [CH2]C(N)CCBr + [H] (hydrogen atom) | 102.0 |
| C-H | C[C](N)CCBr + [H] (hydrogen atom) | 92.0 |
| N-H | CC([NH])CCBr + [H] (hydrogen atom) | 100.0 |
| C-H | CC(N)[CH]CBr + [H] (hydrogen atom) | 97.1 |
| C-H | CC(N)C[CH]Br + [H] (hydrogen atom) | 98.4 |